Isomers, computed (gas phase, 298.15 K):

C4H7FSi (±0.7 kJ/mol):

isomer	relative enthalpy (kJ/mol)
C=C([SiH3])/C=C\F	0
C=C([SiH3])/C=C/F	1

C10H8N2S (±2 kJ/mol):

isomer	relative enthalpy (kJ/mol)
Sc1ccnc(-c2ccccc2)n1	0
Sc1nccc(-c2ccccc2)n1	5
CSc1c[nH]c2cc(C#N)ccc12	20
CSc1ccc2c(C#N)c[nH]c2c1	20
c1cc2cnncc2c2c1SCC2	79
C#Cc1ccc2nc(SC)[nH]c2c1	137

C11H20NP (±1 kJ/mol):

isomer	relative enthalpy (kJ/mol)
CC(C)[C@@H]1CC[C@@H]([P@@](C)CC#N)C1	0
CC(C)[C@@H]1CC[C@H]([P@](C)CC#N)C1	1
CC(C)[C@@H]1CC[C@H]([P@@](C)CC#N)C1	6
CC(C)[C@@H]1CC[C@@H]([P@](C)CC#N)C1	7

C15H15BO2 (±3 kJ/mol):

isomer	relative enthalpy (kJ/mol)
Cc1ccc(-c2cccc(/C=C/B(O)O)c2)cc1	0
OB(O)c1cccc(/C=C\Cc2ccccc2)c1	21

C9H14O4 (±2 kJ/mol):

isomer	relative enthalpy (kJ/mol)
CC(=O)O[C@@H]1C[C@H](C(C)C)OC1=O	0
COCCC(=O)/C=C(\O)CC(C)=O	134
CC(=O)CCC(=O)C[C@@H](O)[C@@H]1CO1	186
C=C[C@@H](CCO)OC(=O)C[C@@H]1CO1	237
C#CCCC(OC)(OC)OC(C)=O	266

C9H17BO2S (±1 kJ/mol):

isomer	relative enthalpy (kJ/mol)
OB(O)[C@@H]1CC[C@@H]2CCCS[C@H]2C1	0
OB(O)[C@@H]1CC[C@H]2CCCS[C@@H]2C1	9
OB(O)[C@@H]1CC[C@H]2CCCS[C@H]2C1	29
OB(O)[C@@H]1CC[C@@H]2CCCS[C@@H]2C1	30

C10H8N2O2 (±1 kJ/mol):

isomer	relative enthalpy (kJ/mol)
N#Cc1ccc(C/C=C/[N+](=O)[O-])cc1	0
N#Cc1ccc(C/C=C\[N+](=O)[O-])cc1	8

C14H18O2 (±1.1 kJ/mol):

isomer	relative enthalpy (kJ/mol)
C[C@@H]1C[C@H](c2ccccc2)CC[C@H]1C(=O)O	0
C[C@@H]1C[C@H](c2ccccc2)CC[C@@H]1C(=O)O	5
C[C@@H]1C[C@@H](c2ccccc2)CC[C@@H]1C(=O)O	7
C[C@@H]1C[C@@H](c2ccccc2)CC[C@H]1C(=O)O	9